Computed electron affinities of radicals (gas phase, 298.15 K, from a machine-learned potential, ±0.02 eV)

radical: anion; electron affinity (eV)
C=CC1CCCC(CC)[N]1: C=CC1CCCC(CC)[N-]1; 1.112